Isomers, computed (gas phase, 298.15 K)

C7H8N2O (±0.2 kcal/mol)

isomer	enthalpy above the lowest of these (kcal/mol)
C#CC/N=C(/CC#N)OC	4.6
C#CC/N=C(\CC#N)OC	0.0

C13H10N2O (±0.7 kcal/mol)

isomer	enthalpy above the lowest of these (kcal/mol)
C#CC#Cn1cc2ccc(CCO)nc2c1	110.4
N#Cc1cncc(COc2ccccc2)c1	34.4
O=Cc1cccnc1/N=C/c1ccccc1	27.2
Cc1cnc2c(ccc3cc(O)ccc32)n1	0.1
CC(=O)Nc1ccc(C#N)c2ccccc12	0.0